**Geometry, computed (gas phase, Å, at the energy minimum)**

**C#CCC[C@H](CC#N)N=O, C7H8N2O**

Rotational constants (GHz): 1.492, 1.051, 0.741

18
C#CCC[C@H](CC#N)N=O
C -2.146 1.535 -1.561
C -1.067 0.999 -1.568
C 0.234 0.333 -1.534
C 0.244 -0.902 -0.629
C -0.241 -0.609 0.787
C 0.492 0.539 1.478
C 1.945 0.455 1.328
N 3.087 0.390 1.166
N 0.005 -1.851 1.583
O -0.917 -2.626 1.529
H -3.095 2.012 -1.577
H 0.513 0.031 -2.543
H 0.995 1.044 -1.206
H -0.400 -1.675 -1.048
H 1.260 -1.298 -0.587
H -1.313 -0.412 0.787
H 0.156 1.486 1.055
H 0.248 0.550 2.539

**C=C[C@]1([C@H](O)C2OCCCO2)C[C@](C)(CN)C[C@H]1N, C14H26N2O3**

Rotational constants (GHz): 0.836, 0.220, 0.205

45
C=C[C@]1([C@H](O)C2OCCCO2)C[C@](C)(CN)C[C@H]1N
C 0.363 -1.681 -2.326
C 0.665 -1.179 -1.129
C -0.021 -0.016 -0.441
C -1.323 -0.538 0.222
O -2.105 0.482 0.789
C -1.089 -1.669 1.216
O -2.335 -2.206 1.553
C -2.201 -3.301 2.444
C -1.472 -2.863 3.701
C -0.162 -2.218 3.289
O -0.405 -1.179 2.348
C -0.356 1.130 -1.417
C 0.899 2.032 -1.524
C 0.542 3.488 -1.235
C 1.572 1.920 -2.894
N 0.742 2.470 -3.964
C 1.855 1.467 -0.451
C 1.009 0.640 0.513
N 0.355 1.494 1.516
H -0.412 -1.258 -2.952
H 0.887 -2.544 -2.712
H 1.450 -1.668 -0.557
H -1.921 -0.986 -0.577
H -1.485 1.123 1.169
H -0.476 -2.465 0.762
H -3.207 -3.651 2.655
H -1.645 -4.109 1.950
H -2.081 -2.136 4.239
H -1.285 -3.717 4.354
H 0.501 -2.966 2.837
H 0.354 -1.759 4.129
H -0.677 0.739 -2.383
H -1.191 1.700 -1.016
H -0.175 3.859 -1.964
H 1.431 4.119 -1.290
H 0.109 3.580 -0.239
H 1.847 0.870 -3.056
H 2.500 2.498 -2.868
H 1.253 2.471 -4.836
H -0.072 1.887 -4.111
H 2.584 0.803 -0.923
H 2.417 2.252 0.060
H 1.612 -0.128 1.003
H 0.953 2.269 1.763
H 0.195 0.944 2.352

**C=C[C@]1([C@H](O)C2OCCCO2)C[C@](C)(CN)C[C@@H]1N, C14H26N2O3**

Rotational constants (GHz): 0.796, 0.219, 0.214

45
C=C[C@]1([C@H](O)C2OCCCO2)C[C@](C)(CN)C[C@@H]1N
C 0.554 -2.001 1.860
C 0.510 -0.738 1.433
C 0.383 -0.309 -0.012
C -1.046 -0.623 -0.496
O -1.203 -0.148 -1.819
C -2.205 -0.145 0.366
O -2.315 1.251 0.338
C -3.407 1.691 1.137
C -4.698 1.081 0.626
C -4.521 -0.424 0.555
O -3.355 -0.748 -0.192
C 1.369 -1.065 -0.941
C 2.644 -0.195 -1.096
C 2.812 0.226 -2.555
C 3.917 -0.947 -0.678
N 4.002 -1.443 0.688
C 2.358 1.031 -0.220
C 0.842 1.161 -0.192
N 0.420 2.073 0.867
H 0.535 -2.845 1.180
H 0.609 -2.228 2.915
H 0.521 0.071 2.154
H -1.135 -1.717 -0.477
H -2.134 -0.248 -2.039
H -2.093 -0.485 1.404
H -3.233 1.399 2.180
H -3.415 2.776 1.077
H -4.915 1.471 -0.369
H -5.528 1.335 1.287
H -5.353 -0.913 0.054
H -4.427 -0.843 1.564
H 0.904 -1.207 -1.916
H 1.592 -2.055 -0.544
H 1.941 0.781 -2.905
H 2.929 -0.649 -3.197
H 3.694 0.858 -2.678
H 4.037 -1.799 -1.352
H 4.779 -0.297 -0.847
H 4.051 -0.674 1.342
H 3.168 -1.962 0.933
H 2.848 1.932 -0.595
H 2.695 0.868 0.807
H 0.488 1.476 -1.179
H 0.938 2.937 0.784
H -0.561 2.290 0.749

**O=C[C@]1(COc2cc[nH]c2)CC[C@H]2SCCC[C@H]2C[C@H]1O, C16H23NO3S**

Rotational constants (GHz): 0.390, 0.193, 0.158

44
O=C[C@]1(COc2cc[nH]c2)CC[C@H]2SCCC[C@H]2C[C@H]1O
O -0.635 3.147 2.588
C -0.998 2.751 1.507
C -0.679 1.380 0.929
C -1.990 0.599 1.026
O -1.898 -0.547 0.194
C -2.987 -1.366 0.247
C -3.062 -2.582 -0.477
C -4.288 -3.131 -0.191
N -4.941 -2.297 0.667
C -4.158 -1.200 0.951
C 0.382 0.669 1.767
C 1.820 1.176 1.624
C 2.633 0.555 0.488
S 2.696 -1.248 0.744
C 3.739 -1.677 -0.666
C 3.159 -1.172 -1.977
C 3.059 0.348 -1.993
C 2.145 0.934 -0.911
C 0.671 0.613 -1.171
C -0.293 1.631 -0.559
O -1.459 1.790 -1.358
H -1.608 3.392 0.845
H -2.154 0.291 2.063
H -2.838 1.211 0.704
H -2.301 -2.993 -1.116
H -4.738 -4.046 -0.529
H -5.856 -2.455 1.040
H -4.494 -0.423 1.611
H 0.082 0.786 2.808
H 0.342 -0.397 1.541
H 2.347 0.970 2.557
H 1.829 2.263 1.503
H 3.663 0.911 0.585
H 3.815 -2.764 -0.654
H 4.740 -1.268 -0.509
H 2.177 -1.622 -2.135
H 3.801 -1.497 -2.800
H 4.063 0.763 -1.860
H 2.706 0.685 -2.970
H 2.252 2.025 -0.977
H 0.500 0.665 -2.249
H 0.426 -0.399 -0.849
H 0.194 2.609 -0.616
H -1.866 0.920 -1.423